Reaction enthalpies from bond strengths (calculated, gas phase, 298.15 K, bond dissociation enthalpies in kJ/mol, from a machine-learned potential, ±2 kJ/mol)

C=NOC(=O)C[N+](=O)[O-] + ammonia, N → C=NOC(N)=O + nitromethane, C[N+](=O)[O-]: ΔH -47.8 kJ/mol
  broken: C-C in C=NOC(=O)C[N+](=O)[O-] 359.4, N-H in ammonia, N 448.6
  formed: C-N in C=NOC(N)=O 433.1, C-H in nitromethane, C[N+](=O)[O-] 422.7